**Enthalpies of homolysis, calculated (isolated molecules, 298.15 K, some bonds left out, ±0.02 eV)**

COC(=O)C(O)Br

bond  radicals formed                          enthalpy of homolysis (eV)
O-H   COC(=O)C([O])Br + hydrogen atom ([H])    4.806
C-O   methoxy radical (C[O]) + O=[C]C(O)Br     4.452
C-H   [CH2]OC(=O)C(O)Br + hydrogen atom ([H])  4.353
C-O   COC(=O)[CH]Br + hydroxyl radical ([OH])  3.989
C-C   CO[C]=O + O[CH]Br                        3.868
C-H   COC(=O)[C](O)Br + hydrogen atom ([H])    3.843
C-Br  COC(=O)[CH]O + bromine atom ([Br])       2.412

CCC(O)CC

bond  radicals formed                       enthalpy of homolysis (eV)
O-H   CCC([O])CC + hydrogen atom ([H])      4.574
C-H   [CH2]CC(O)CC + hydrogen atom ([H])    4.364
C-H   C[CH]C(O)CC + hydrogen atom ([H])     4.295
C-O   CC[CH]CC + hydroxyl radical ([OH])    4.146
C-H   CC[C](O)CC + hydrogen atom ([H])      4.100
C-C   methyl radical ([CH3]) + [CH2]C(O)CC  3.900
C-C   ethyl radical ([CH2]C) + CC[CH]O      3.734

CC(C)N1CCNCC1

bond  radicals formed                          enthalpy of homolysis (eV)
C-H   [CH2]C(C)N1CCNCC1 + hydrogen atom ([H])  4.410
N-H   CC(C)N1CC[N]CC1 + hydrogen atom ([H])    4.125
C-H   CC(C)N1C[CH]NCC1 + hydrogen atom ([H])   4.037
C-H   C[C](C)N1CCNCC1 + hydrogen atom ([H])    3.989
C-H   CC(C)N1[CH]CNCC1 + hydrogen atom ([H])   3.973
C-C   methyl radical ([CH3]) + C[CH]N1CCNCC1   3.510
C-N   isopropyl radical (C[CH]C) + C1CNCC[N]1  3.373

c1nc2nnncc2s1

bond  radicals formed                        enthalpy of homolysis (eV)
C-H   [c]1nc2nnncc2s1 + hydrogen atom ([H])  4.826
C-H   [c]1nnnc2ncsc12 + hydrogen atom ([H])  4.614

CC1C(=O)OCC1CF

bond  radicals formed                            enthalpy of homolysis (eV)
C-F   [CH2]C1COC(=O)C1C + fluorine atom ([F])    4.852
C-H   [CH2]C1C(=O)OCC1CF + hydrogen atom ([H])   4.454
C-H   CC1C(=O)OCC1[CH]F + hydrogen atom ([H])    4.308
C-H   CC1[C](CF)COC1=O + hydrogen atom ([H])     4.270
C-H   CC1C(=O)O[CH]C1CF + hydrogen atom ([H])    4.225
C-H   C[C]1C(=O)OCC1CF + hydrogen atom ([H])     3.977
C-C   CC1[CH]COC1=O + [CH2]F                     3.940
C-C   methyl radical ([CH3]) + O=C1[CH]C(CF)CO1  3.744

COOC(=O)CCO

bond  radicals formed                           enthalpy of homolysis (eV)
O-H   COOC(=O)CC[O] + hydrogen atom ([H])       4.676
C-H   COOC(=O)[CH]CO + hydrogen atom ([H])      4.190
C-O   [CH2]CC(=O)OOC + hydroxyl radical ([OH])  4.175
C-H   COOC(=O)C[CH]O + hydrogen atom ([H])      4.120
C-C   [CH2]C(=O)OOC + [CH2]O                    3.704
C-O   CO[O] + O=[C]CCO                          3.405
C-O   methyl radical ([CH3]) + [O]OC(=O)CCO     3.255
O-O   methoxy radical (C[O]) + [O]C(=O)CCO      1.651